# Electron affinities of radicals, calculated (gas phase, 298.15 K, machine-learned potential, ±0.4 kcal/mol)

radical      anion         electron affinity (kcal/mol)
C[N]C(=O)NC  C[N-]C(=O)NC  51.7